**Electron affinities of radicals, calculated (gas phase, 298.15 K, from a machine-learned potential, ±2 kJ/mol)**

radical: anion | electron affinity (kJ/mol)
N#C[CH]C(=O)OC(=O)CB(O)O: N#C[CH-]C(=O)OC(=O)CB(O)O | 360
N#CCC(=O)OC(=O)CB([O])O: N#CCC(=O)OC(=O)CB([O-])O | 416